Bond dissociation enthalpies, computed (isolated molecules, 298.15 K, ±1.9 kJ/mol):

**Cc1ccc(Br)s1**

| bond | radicals formed | bond dissociation enthalpy (kJ/mol) |
| --- | --- | --- |
| C-C | [CH3] (methyl radical) + Brc1cc[c]s1 | 453 |
| C-Br | Cc1cc[c]s1 + [Br] (bromine atom) | 350 |
| C-H | [CH2]c1ccc(Br)s1 + [H] (hydrogen atom) | 362 |
| C-H | Cc1[c]cc(Br)s1 + [H] (hydrogen atom) | 482 |
| C-H | Cc1c[c]c(Br)s1 + [H] (hydrogen atom) | 488 |

**Cc1ccc(C#N)s1**

| bond | radicals formed | bond dissociation enthalpy (kJ/mol) |
| --- | --- | --- |
| C-C | [CH3] (methyl radical) + N#Cc1cc[c]s1 | 457 |
| C-C | Cc1cc[c]s1 + [C]#N | 576 |
| C-H | [CH2]c1ccc(C#N)s1 + [H] (hydrogen atom) | 362 |
| C-H | Cc1[c]cc(C#N)s1 + [H] (hydrogen atom) | 486 |
| C-H | Cc1c[c]c(C#N)s1 + [H] (hydrogen atom) | 489 |

**Cc1ccc(C(N)=O)s1**

| bond | radicals formed | bond dissociation enthalpy (kJ/mol) |
| --- | --- | --- |
| C-C | [CH3] (methyl radical) + NC(=O)c1cc[c]s1 | 454 |
| C-C | Cc1cc[c]s1 + N[C]=O | 443 |
| C-N | Cc1ccc([C]=O)s1 + [NH2] (amino radical) | 404 |
| C-H | [CH2]c1ccc(C(N)=O)s1 + [H] (hydrogen atom) | 361 |
| C-H | Cc1[c]cc(C(N)=O)s1 + [H] (hydrogen atom) | 483 |
| C-H | Cc1c[c]c(C(N)=O)s1 + [H] (hydrogen atom) | 478 |
| N-H | Cc1ccc(C([NH])=O)s1 + [H] (hydrogen atom) | 461 |

**Cc1ccc(Cl)s1**

| bond | radicals formed | bond dissociation enthalpy (kJ/mol) |
| --- | --- | --- |
| C-C | [CH3] (methyl radical) + Clc1cc[c]s1 | 454 |
| C-Cl | Cc1cc[c]s1 + [Cl] (chlorine atom) | 410 |
| C-H | [CH2]c1ccc(Cl)s1 + [H] (hydrogen atom) | 362 |
| C-H | Cc1[c]cc(Cl)s1 + [H] (hydrogen atom) | 482 |
| C-H | Cc1c[c]c(Cl)s1 + [H] (hydrogen atom) | 489 |